Conformers, computed (gas phase, atoms numbered as in the SMILES, hydrogens last, from a machine-learned potential, ±0.4 kJ/mol):

C[S@@](=O)[C@H]1CC[C@@H](CN)CC1:

| conformer | shape | ΔE (kJ/mol) |
| --- | --- | --- |
| 1 | C1-S2-C4-C5 -62°; C6-C7-C8-N9 -175°; C7-C8-N9-H23 -177°; S2 on C4 equatorial; C8 on C7 axial | 0.00 |
| 2 | C1-S2-C4-C5 174°; C6-C7-C8-N9 -174°; C7-C8-N9-H23 51°; S2 on C4 equatorial; C8 on C7 axial | 0.19 |
| 3 | C1-S2-C4-C5 -60°; C6-C7-C8-N9 -61°; C7-C8-N9-H23 -170°; S2 on C4 equatorial; C8 on C7 axial | 3.07 |
| 4 | C1-S2-C4-C5 -61°; C6-C7-C8-N9 64°; C7-C8-N9-H23 -79°; S2 on C4 equatorial; C8 on C7 axial | 9.47 |
| 5 | C1-S2-C4-C5 66°; C6-C7-C8-N9 -65°; C7-C8-N9-H23 174° | 10.02 |

C[S@@](=O)[C@H]1CC[C@@H](CO)CC1:

| conformer | shape | ΔE (kJ/mol) |
| --- | --- | --- |
| 1 | C1-S2-C4-C5 177°; C6-C7-C8-O9 -175°; C7-C8-O9-H23 -176°; S2 on C4 equatorial; C8 on C7 axial | 0.00 |
| 2 | C1-S2-C4-C5 77°; C6-C7-C8-O9 -177°; C7-C8-O9-H23 65°; S2 on C4 axial; C8 on C7 equatorial | 0.05 |
| 3 | C1-S2-C4-C5 76°; C6-C7-C8-O9 65°; C7-C8-O9-H23 -70°; S2 on C4 axial; C8 on C7 equatorial | 1.95 |
| 4 | C1-S2-C4-C5 165°; C6-C7-C8-O9 -63°; C7-C8-O9-H23 72°; S2 on C4 axial; C8 on C7 equatorial | 3.32 |
| 5 | C1-S2-C4-C5 -61°; C6-C7-C8-O9 -178°; C7-C8-O9-H23 65°; S2 on C4 equatorial; C8 on C7 axial | 3.61 |

C[S@@](=O)[C@H]1CC[C@H](CO)CC1:

| conformer | shape | ΔE (kJ/mol) |
| --- | --- | --- |
| 1 | C1-S2-C4-C5 73°; C6-C7-C8-O9 61°; C7-C8-O9-H23 179°; S2 on C4 equatorial; C8 on C7 equatorial | 0.00 |
| 2 | C1-S2-C4-C5 73°; C6-C7-C8-O9 60°; C7-C8-O9-H23 69°; S2 on C4 equatorial; C8 on C7 equatorial | 0.96 |
| 3 | C1-S2-C4-C5 176°; C6-C7-C8-O9 177°; C7-C8-O9-H23 -67°; S2 on C4 equatorial; C8 on C7 equatorial | 1.59 |
| 4 | C1-S2-C4-C5 176°; C6-C7-C8-O9 176°; C7-C8-O9-H23 -179°; S2 on C4 equatorial; C8 on C7 equatorial | 1.60 |
| 5 | C1-S2-C4-C5 -59°; C6-C7-C8-O9 62°; C7-C8-O9-H23 -179°; S2 on C4 equatorial; C8 on C7 equatorial | 3.85 |

C[S@@](=O)[C@H]1CC[C@@H](Cc2ccccc2)CC1:

| conformer | shape | ΔE (kJ/mol) |
| --- | --- | --- |
| 1 | C1-S2-C4-C5 79°; C6-C7-C8-C9 -62°; C7-C8-C9-C10 105°; S2 on C4 axial; C8 on C7 equatorial | 0.00 |
| 2 | C1-S2-C4-C5 76°; C6-C7-C8-C9 -173°; C7-C8-C9-C10 75°; S2 on C4 axial; C8 on C7 equatorial | 0.59 |
| 3 | C1-S2-C4-C5 166°; C6-C7-C8-C9 -173°; C7-C8-C9-C10 75°; S2 on C4 axial; C8 on C7 equatorial | 5.26 |

C[S@@](=O)[C@H]1CC[C@H](Cc2ccccc2)CC1:

| conformer | shape | ΔE (kJ/mol) |
| --- | --- | --- |
| 1 | C1-S2-C4-C5 72°; C6-C7-C8-C9 63°; C7-C8-C9-C10 74°; S2 on C4 equatorial; C8 on C7 equatorial | 0.00 |
| 2 | C1-S2-C4-C5 71°; C6-C7-C8-C9 173°; C7-C8-C9-C10 104°; S2 on C4 equatorial; C8 on C7 equatorial | 0.63 |
| 3 | C1-S2-C4-C5 -60°; C6-C7-C8-C9 173°; C7-C8-C9-C10 106°; S2 on C4 equatorial; C8 on C7 equatorial | 3.03 |
| 4 | C1-S2-C4-C5 -59°; C6-C7-C8-C9 63°; C7-C8-C9-C10 75°; S2 on C4 equatorial; C8 on C7 equatorial | 3.46 |
| 5 | C1-S2-C4-C5 -60°; C6-C7-C8-C9 -63°; C7-C8-C9-C10 89°; S2 on C4 equatorial; C8 on C7 equatorial | 6.05 |

C[S@@](=O)[C@H]1CC[C@@H](O)CC1:

| conformer | shape | ΔE (kJ/mol) |
| --- | --- | --- |
| 1 | C1-S2-C4-C5 72°; C6-C7-O8-H20 179°; S2 on C4 equatorial; O8 on C7 axial | 0.00 |
| 2 | C1-S2-C4-C5 -59°; C6-C7-O8-H20 -60°; S2 on C4 equatorial; O8 on C7 axial | 1.70 |
| 3 | C1-S2-C4-C5 176°; C6-C7-O8-H20 64°; S2 on C4 equatorial; O8 on C7 axial | 3.56 |
| 4 | C1-S2-C4-C5 170°; C6-C7-O8-H20 177°; S2 on C4 equatorial; O8 on C7 axial | 3.84 |
| 5 | C1-S2-C4-C5 -61°; C6-C7-O8-H20 54°; S2 on C4 equatorial; O8 on C7 axial | 8.37 |